# Geometry and vibrations, computed (gas phase, Å, at the energy minimum)

## C=C(C)CSSCCO, C6H12OS2

21
C=C(C)CSSCCO C6H12OS2
C -0.241 1.823 -1.658
H -1.275 -0.385 -2.518
H 2.744 -0.469 0.250
H 0.105 2.780 -1.289
H 0.148 1.482 -2.608
H -1.469 0.783 1.125
C -1.119 1.093 -0.966
H -1.250 2.480 0.668
H 1.979 -0.611 2.610
O 2.211 -2.485 1.918
C 1.533 -1.248 1.847
H -2.760 1.637 0.299
C -1.675 1.529 0.355
S -0.968 -1.652 -0.505
S 1.032 -1.607 -0.862
H 1.880 -3.029 1.197
H -2.663 -0.332 -1.416
C 1.687 -0.585 0.493
H 1.207 0.392 0.464
C -1.577 -0.232 -1.485
H 0.470 -1.364 2.079

Harmonic vibrations (cm^-1): 38, 54, 71, 84, 144, 175, 186, 202, 272, 324, 384, 397, 417, 492, 508, 524, 655, 659, 768, 830, 843, 901, 921, 946, 998, 1031, 1038, 1067, 1102, 1176, 1193, 1213, 1251, 1304, 1325, 1385, 1414, 1425, 1444, 1452, 1465, 1488, 1504, 1514, 1700, 3020, 3029, 3041, 3055, 3090, 3096, 3121, 3126, 3128, 3143, 3234, 3792
Zero-point energy: 108.9 kcal/mol
Entropy at 298.15 K (vibrations below 60 cm^-1 counted as 60): 452.1 J/(mol K)
Rotational constants (GHz): 1.743, 0.719, 0.657

## CC(=O)O[C@H]1CCC=C1c1ccco1, C11H12O3

26
CC(=O)O[C@H]1CCC=C1c1ccco1 C11H12O3
C -0.096 -2.122 -1.428
C 0.879 -0.105 -0.617
C -3.340 0.193 0.975
H -0.368 -0.904 -3.234
C 2.517 2.615 0.948
H 0.534 0.386 2.295
H 0.598 -2.932 -1.208
H 1.815 0.521 -2.440
H 1.991 2.588 3.055
C 0.438 -1.295 -2.609
O 2.196 1.839 -0.120
O -1.432 -0.561 -0.145
H 3.178 3.437 0.747
C 1.164 -0.172 -1.926
H -1.079 -2.554 -1.600
H -3.189 1.242 0.724
O -1.505 -0.888 2.088
C 1.361 0.861 0.339
H -3.852 0.114 1.928
H -3.933 -0.256 0.182
H 0.089 -1.651 0.718
C 1.910 2.162 2.071
C 1.153 1.014 1.678
C -2.004 -0.482 1.069
C -0.117 -1.169 -0.234
H 1.089 -1.880 -3.258

Harmonic vibrations (cm^-1): 44, 56, 67, 84, 96, 126, 133, 221, 269, 270, 304, 401, 436, 479, 592, 606, 613, 640, 695, 703, 751, 820, 834, 846, 866, 892, 900, 914, 922, 953, 958, 1002, 1031, 1040, 1052, 1063, 1072, 1088, 1109, 1186, 1188, 1230, 1255, 1284, 1291, 1294, 1337, 1341, 1365, 1384, 1412, 1437, 1478, 1480, 1488, 1501, 1528, 1601, 1696, 1789, 3038, 3065, 3068, 3088, 3124, 3130, 3141, 3180, 3209, 3255, 3267, 3291
Zero-point energy: 132.0 kcal/mol
Entropy at 298.15 K (vibrations below 60 cm^-1 counted as 60): 476.6 J/(mol K)
Rotational constants (GHz): 0.879, 0.607, 0.402

## NC(=O)[C@H]1CCOCC[C@H]1Cc1ncccn1, C12H17N3O2

34
NC(=O)[C@H]1CCOCC[C@H]1Cc1ncccn1 C12H17N3O2
H 1.868 -3.137 0.113
O 2.978 -0.952 -0.181
N 1.301 -2.352 0.380
H 2.391 0.811 1.853
C 1.828 -1.117 0.197
C -3.683 -1.476 1.940
C -3.853 -0.401 1.079
H 3.119 1.499 -0.483
H 2.151 2.486 -2.577
C 0.904 0.857 -1.911
H -2.344 -3.112 2.359
O 1.559 2.870 -0.636
N -1.688 -2.004 0.753
C 1.687 1.211 1.120
C 0.041 0.463 -0.707
H 1.797 0.231 -1.941
H 3.061 2.797 0.714
N -2.998 -0.129 0.095
C 1.290 2.336 -1.916
C 0.894 0.046 0.517
H 0.204 -0.303 1.289
C -1.946 -0.948 -0.032
H 0.463 2.934 -2.297
H -4.385 -1.689 2.731
H -0.541 1.335 -0.394
H -1.537 -0.245 -1.970
H -4.702 0.264 1.174
C -2.561 -2.258 1.731
H -0.449 -1.530 -1.427
H 0.990 1.860 1.655
H 0.358 0.663 -2.837
C 2.454 2.092 0.146
C -0.970 -0.623 -1.120
H 0.319 -2.480 0.587

Harmonic vibrations (cm^-1): 36, 60, 61, 89, 114, 147, 173, 200, 213, 233, 286, 308, 339, 385, 398, 405, 428, 453, 482, 495, 541, 593, 639, 646, 680, 696, 775, 795, 813, 817, 823, 862, 873, 909, 926, 934, 968, 1006, 1010, 1015, 1047, 1062, 1080, 1094, 1095, 1099, 1125, 1136, 1154, 1175, 1181, 1218, 1243, 1261, 1278, 1292, 1297, 1304, 1317, 1332, 1348, 1359, 1372, 1391, 1401, 1413, 1419, 1447, 1463, 1471, 1473, 1494, 1500, 1514, 1526, 1611, 1626, 1652, 1742, 2998, 3031, 3033, 3041, 3047, 3051, 3066, 3077, 3083, 3098, 3107, 3121, 3177, 3180, 3224, 3482, 3682
Zero-point energy: 181.8 kcal/mol
Entropy at 298.15 K (vibrations below 60 cm^-1 counted as 60): 511.0 J/(mol K)
Rotational constants (GHz): 0.812, 0.322, 0.274

## NC(=O)[C@H]1CCOCC[C@@H]1Cc1ncccn1, C12H17N3O2

34
NC(=O)[C@H]1CCOCC[C@@H]1Cc1ncccn1 C12H17N3O2
C 1.271 -0.406 0.555
H -0.900 2.960 0.594
O 0.345 2.256 1.992
H 2.305 -0.442 2.436
H 1.510 2.569 -0.187
H -3.853 1.190 -1.800
N -1.373 -1.536 -0.884
C 2.092 -1.645 0.228
O 3.309 -1.625 0.201
C 1.201 0.487 -0.696
H 0.381 -2.682 -0.220
C -3.618 -0.740 -0.868
C 1.867 0.306 1.773
H 0.859 -1.150 -2.077
N -1.892 0.576 -1.854
C -2.660 -1.694 -0.570
H 2.226 0.583 -1.062
C 0.409 -0.188 -1.839
H -0.008 0.402 2.814
H 0.199 2.286 -1.313
H -2.922 -2.614 -0.063
H -4.656 -0.877 -0.608
H 0.468 0.449 -2.720
C -3.171 0.396 -1.524
C 0.675 1.905 -0.408
N 1.365 -2.770 -0.008
C -1.039 -0.399 -1.515
H 1.273 1.391 3.530
H -1.002 1.215 0.819
H 1.869 -3.569 -0.352
C 0.833 1.072 2.586
H 2.682 0.966 1.473
C -0.306 2.061 0.750
H 0.262 -0.734 0.817

Harmonic vibrations (cm^-1): 48, 52, 75, 92, 96, 126, 167, 207, 217, 253, 260, 315, 346, 389, 407, 417, 439, 472, 502, 518, 535, 559, 638, 642, 646, 668, 755, 793, 801, 818, 847, 854, 868, 905, 955, 964, 992, 1005, 1010, 1012, 1016, 1059, 1069, 1096, 1098, 1101, 1127, 1142, 1154, 1178, 1192, 1208, 1235, 1256, 1267, 1291, 1300, 1313, 1318, 1326, 1349, 1368, 1382, 1390, 1398, 1404, 1425, 1432, 1464, 1472, 1476, 1488, 1497, 1500, 1508, 1610, 1625, 1645, 1761, 2965, 2987, 3038, 3047, 3049, 3055, 3072, 3092, 3095, 3098, 3100, 3125, 3176, 3179, 3224, 3510, 3678
Zero-point energy: 181.7 kcal/mol
Entropy at 298.15 K (vibrations below 60 cm^-1 counted as 60): 510.4 J/(mol K)
Rotational constants (GHz): 0.640, 0.412, 0.316

## Nc1cc(S)cc(CO)n1, C6H8N2OS

18
Nc1cc(S)cc(CO)n1 C6H8N2OS
C -0.944 -0.828 -1.301
C 0.370 0.567 0.632
H -1.454 -1.419 -2.049
S -2.284 1.281 -2.319
C -0.053 -1.430 -0.409
C -0.492 1.258 -0.205
H 1.862 -0.451 2.025
C -1.161 0.538 -1.193
H -0.631 2.324 -0.088
H 0.012 -3.256 -1.308
O 2.021 0.428 2.397
H -2.164 2.525 -1.846
H 0.994 -3.079 0.058
N 0.593 -0.744 0.538
H 0.388 1.673 2.450
N 0.166 -2.789 -0.432
C 1.119 1.276 1.738
H 1.659 2.126 1.313

Harmonic vibrations (cm^-1): 21, 144, 174, 181, 185, 225, 234, 358, 378, 434, 444, 472, 513, 554, 586, 629, 662, 747, 823, 845, 868, 940, 1008, 1032, 1038, 1100, 1127, 1146, 1238, 1267, 1282, 1328, 1372, 1451, 1489, 1499, 1518, 1612, 1638, 1658, 2718, 3011, 3047, 3190, 3193, 3586, 3695, 3704
Zero-point energy: 86.3 kcal/mol
Entropy at 298.15 K (vibrations below 60 cm^-1 counted as 60): 410.0 J/(mol K)
Rotational constants (GHz): 1.744, 0.777, 0.540

## CC(=O)Nc1nc(C[C@H]2CCNC2)cc(N(C)C)n1, C13H21N5O

40
CC(=O)Nc1nc(C[C@H]2CCNC2)cc(N(C)C)n1 C13H21N5O
C -0.729 -0.145 0.164
H -0.877 5.263 1.105
H -1.485 4.078 -1.336
H 0.301 5.133 -0.213
H -2.240 3.550 0.162
H 1.680 -4.611 2.662
H 1.176 1.681 0.779
H -1.199 -0.686 -4.973
C -0.052 -1.833 -1.169
N 0.480 -2.562 -0.182
C -0.348 4.561 0.464
C -1.285 3.663 -0.350
H -0.299 -0.350 2.243
N -0.652 -0.656 -1.081
H 1.513 2.923 -0.443
C -0.297 -2.070 -3.688
N 0.083 -2.440 -2.408
H -0.400 0.064 -3.559
C 1.004 -2.199 3.389
N 0.891 -2.789 2.072
H 1.681 -1.340 3.400
H 1.223 4.012 1.686
H 1.264 -4.498 0.943
O -0.037 -2.831 -4.599
C 0.385 -2.054 1.051
H -2.360 1.152 -0.182
C 0.772 2.564 0.285
C -1.371 1.205 0.277
H 0.548 -3.333 -2.375
H -0.391 1.987 -1.456
N 0.409 3.593 1.257
H 0.030 -1.879 3.756
C -1.006 -0.767 -3.909
H -1.495 1.475 1.326
C 1.689 -3.967 1.787
C -0.225 -0.798 1.267
H -1.932 -0.734 -3.342
H 2.723 -3.708 1.545
C -0.559 2.297 -0.426
H 1.389 -2.951 4.071

Harmonic vibrations (cm^-1): 19, 35, 36, 49, 54, 70, 75, 93, 119, 131, 142, 191, 207, 226, 231, 251, 276, 293, 296, 351, 397, 406, 430, 514, 551, 566, 589, 601, 605, 657, 705, 714, 721, 765, 798, 817, 835, 846, 854, 902, 912, 933, 943, 962, 991, 1025, 1028, 1037, 1060, 1066, 1085, 1091, 1110, 1120, 1135, 1147, 1162, 1179, 1199, 1222, 1242, 1259, 1263, 1283, 1290, 1306, 1320, 1325, 1337, 1347, 1382, 1387, 1399, 1418, 1442, 1446, 1453, 1457, 1480, 1481, 1488, 1492, 1499, 1500, 1511, 1515, 1516, 1530, 1531, 1583, 1600, 1647, 1755, 2960, 2962, 3014, 3020, 3040, 3061, 3070, 3082, 3085, 3092, 3096, 3100, 3110, 3116, 3147, 3148, 3173, 3175, 3235, 3537, 3608
Zero-point energy: 216.1 kcal/mol
Entropy at 298.15 K (vibrations below 60 cm^-1 counted as 60): 608.8 J/(mol K)
Rotational constants (GHz): 0.386, 0.265, 0.167